## Conformers (computed, isolated molecules, atoms numbered as in the SMILES, hydrogens last, machine-learned potential, ±0.1 kcal/mol)

### C1CC[C@@H]2SC[C@H](NC[C@@H]3CCSCS3)[C@@H]2C1

conformer	shape	relative energy (kcal/mol)
1	C6-C7-N8-C9 64°; C7-N8-C9-C10 54°; N8-C9-C10-C11 179°; S5 on C4 axial; C7 on C16 equatorial; C9 on C10 equatorial	0.00
2	C6-C7-N8-C9 180°; C7-N8-C9-C10 -71°; N8-C9-C10-C11 -59°; S5 on C4 axial; C7 on C16 equatorial; C9 on C10 equatorial	0.27
3	C6-C7-N8-C9 178°; C7-N8-C9-C10 -180°; N8-C9-C10-C11 180°; S5 on C4 axial; C7 on C16 equatorial; C9 on C10 equatorial	0.98
4	C6-C7-N8-C9 74°; C7-N8-C9-C10 -95°; N8-C9-C10-C11 -61°; S5 on C4 axial; C7 on C16 equatorial; C9 on C10 equatorial	1.18
5	C6-C7-N8-C9 69°; C7-N8-C9-C10 111°; N8-C9-C10-C11 70°; S5 on C4 axial; C7 on C16 equatorial; C9 on C10 axial	3.47

### ONc1ncnnc1C(F)F

conformer	shape	relative energy (kcal/mol)
1	H12-O1-N2-C3 -107°; O1-N2-C3-N4 -145°; N7-C8-C9-F10 106°	0.00
2	H12-O1-N2-C3 6°; O1-N2-C3-N4 -10°; N7-C8-C9-F10 18°; hydrogen bond O1-H···N4 1.95 Å	0.98
3	H12-O1-N2-C3 115°; O1-N2-C3-N4 147°; N7-C8-C9-F10 129°	1.68
4	H12-O1-N2-C3 -134°; O1-N2-C3-N4 -141°; N7-C8-C9-F10 -33°	4.47
5	H12-O1-N2-C3 68°; O1-N2-C3-N4 -170°; N7-C8-C9-F10 -5°	4.77

15
ONc1ncnnc1C(F)F conformer 1, 0.00 kcal/mol
O -0.9439 -0.6140 2.0920
N -0.2253 0.5182 1.6859
C 0.4288 0.4057 0.4850
N 1.5853 1.0452 0.4018
C 2.1922 0.9950 -0.7833
N 1.7684 0.3750 -1.8770
N 0.5847 -0.2312 -1.7991
C -0.0921 -0.2384 -0.6633
C -1.4320 -0.9068 -0.7975
F -1.4562 -2.1328 -0.2313
F -2.4021 -0.1619 -0.1888
H -1.8652 -0.3631 1.9705
H 0.3989 0.8060 2.4269
H 3.1400 1.5068 -0.8711
H -1.6814 -1.0036 -1.8507

15
ONc1ncnnc1C(F)F conformer 2, 0.98 kcal/mol
O -1.2110 -0.8058 -2.4142
N -0.9794 0.1029 -1.3778
C -0.1868 -0.3440 -0.3710
N 0.1114 -1.6324 -0.3530
C 0.8373 -2.0349 0.7006
N 1.2723 -1.2972 1.7031
N 0.9563 0.0134 1.6823
C 0.2584 0.4959 0.6870
C -0.1224 1.9526 0.7400
F 0.6273 2.6245 1.6163
F 0.0857 2.5079 -0.4976
H -0.7851 -1.6184 -2.0858
H -0.7870 1.0190 -1.7520
H 1.0984 -3.0827 0.7391
H -1.1754 2.0992 0.9832

15
ONc1ncnnc1C(F)F conformer 3, 1.68 kcal/mol
O 0.0879 1.7138 -1.5951
N -0.1844 1.7411 -0.2160
C 0.1366 0.5842 0.4591
N 0.5404 0.7511 1.7065
C 0.8019 -0.3700 2.3798
N 0.7348 -1.6118 1.9216
N 0.3074 -1.7731 0.6675
C -0.0147 -0.7224 -0.0621
C -0.5571 -1.0142 -1.4438
F -1.7336 -0.3310 -1.6040
F -0.8355 -2.3173 -1.5771
H -0.7846 1.7780 -1.9968
H 0.2633 2.5477 0.1985
H 1.1241 -0.2629 3.4056
H 0.1137 -0.7131 -2.2437

15
ONc1ncnnc1C(F)F conformer 4, 4.47 kcal/mol
O -0.1188 -2.3351 -0.0266
N 0.9968 -1.4658 -0.0738
C 0.6448 -0.1513 -0.3438
N 1.4667 0.4945 -1.1529
C 1.1634 1.7737 -1.3753
N 0.1225 2.4423 -0.8955
N -0.6844 1.7908 -0.0602
C -0.4449 0.5257 0.2390
C -1.3936 -0.0979 1.2358
F -1.8020 0.8285 2.1250
F -2.4943 -0.5648 0.5991
H 0.0347 -2.8585 0.7650
H 1.6307 -1.7937 -0.7933
H 1.8200 2.3294 -2.0292
H -0.9417 -0.9177 1.7868

### O=Cc1ccnc(C2CC2)c1

conformer	shape	relative energy (kcal/mol)
1	O1-C2-C3-C4 0°; N6-C7-C8-C9 34°	0.00
2	O1-C2-C3-C4 0°; N6-C7-C8-C9 145°	1.75

### CO/C(C[Si](C)(C)C)=N/CCO

conformer	shape	relative energy (kcal/mol)
1	C1-O2-C3-C4 178°; O2-C3-C4-Si5 -81°; C3-C4-Si5-C6 -178°; C3-N9-C10-C11 -164°; N9-C10-C11-O12 -55°; hydrogen bond O12-H···N9 2.23 Å	0.00
2	C1-O2-C3-C4 178°; O2-C3-C4-Si5 -83°; C3-C4-Si5-C6 60°; C3-N9-C10-C11 -157°; N9-C10-C11-O12 -55°; hydrogen bond O12-H···N9 2.22 Å	0.01
3	C1-O2-C3-C4 178°; O2-C3-C4-Si5 -79°; C3-C4-Si5-C6 -57°; C3-N9-C10-C11 175°; N9-C10-C11-O12 57°; hydrogen bond O12-H···N9 2.26 Å	0.03
4	C1-O2-C3-C4 178°; O2-C3-C4-Si5 -80°; C3-C4-Si5-C6 59°; C3-N9-C10-C11 170°; N9-C10-C11-O12 56°; hydrogen bond O12-H···N9 2.24 Å	0.04
5	C1-O2-C3-C4 -178°; O2-C3-C4-Si5 80°; C3-C4-Si5-C6 56°; C3-N9-C10-C11 -180°; N9-C10-C11-O12 -56°; hydrogen bond O12-H···N9 2.26 Å	0.04

### CO/C(C[Si](C)(C)C)=N\CCO

conformer	shape	relative energy (kcal/mol)
1	C1-O2-C3-C4 16°; O2-C3-C4-Si5 91°; C3-C4-Si5-C6 60°; C3-N9-C10-C11 177°; N9-C10-C11-O12 55°; hydrogen bond O12-H···N9 2.23 Å	0.00
2	C1-O2-C3-C4 14°; O2-C3-C4-Si5 92°; C3-C4-Si5-C6 -56°; C3-N9-C10-C11 -174°; N9-C10-C11-O12 -55°; hydrogen bond O12-H···N9 2.23 Å	0.21
3	C1-O2-C3-C4 3°; O2-C3-C4-Si5 174°; C3-C4-Si5-C6 -62°; C3-N9-C10-C11 165°; N9-C10-C11-O12 55°; hydrogen bond O12-H···N9 2.23 Å	0.21
4	C1-O2-C3-C4 13°; O2-C3-C4-Si5 94°; C3-C4-Si5-C6 -46°; C3-N9-C10-C11 -176°; N9-C10-C11-O12 -56°; hydrogen bond O12-H···N9 2.25 Å	0.22

### CC(=O)[C@@H](O)C(=O)C[C@H]1CO1

conformer	shape	relative energy (kcal/mol)
1	C1-C2-C4-O5 -175°; C2-C4-O5-H16 -5°; C2-C4-C6-O7 96°; C4-C6-C8-C9 134°; C6-C8-C9-C10 -140°; hydrogen bond O5-H···O3 1.96 Å	0.00
2	C1-C2-C4-O5 172°; C2-C4-O5-H16 3°; C2-C4-C6-O7 80°; C4-C6-C8-C9 166°; C6-C8-C9-C10 -149°; hydrogen bond O5-H···O3 1.95 Å	0.39
3	C1-C2-C4-O5 170°; C2-C4-O5-H16 6°; C2-C4-C6-O7 75°; C4-C6-C8-C9 177°; C6-C8-C9-C10 96°; hydrogen bond O5-H···O3 1.97 Å	0.70